# Computed electron affinities of radicals (gas phase, 298.15 K, machine-learned potential, ±2 kJ/mol)

| radical | anion | electron affinity (kJ/mol) |
| --- | --- | --- |
| [NH]CC1(Oc2nc[nH]n2)CCCCC1 | [NH-]CC1(Oc2nc[nH]n2)CCCCC1 | 91 |
| FC(F)(F)c1ccncc1[S] | FC(F)(F)c1ccncc1[S-] | 291 |
| NCC1(OC2=N[N]C=N2)CCCCC1 | NCC1(Oc2nc[n-]n2)CCCCC1 | 311 |
| CC(C)C1COC(OS([O])(=O)=O)C1 | CC(C)C1COC(OS(=O)(=O)[O-])C1 | 464 |